**Enthalpies of homolysis of COC1C=C(F)C1 (calculated, isolated molecules, 298.15 K, ±0.019 eV)**

{"bond": "C-O", "radicals_formed": "methoxy radical (C[O]) + FC1=C[CH]C1", "enthalpy_of_homolysis_ev": 3.546}
{"bond": "C-O", "radicals_formed": "methyl radical ([CH3]) + [O]C1C=C(F)C1", "enthalpy_of_homolysis_ev": 3.616}
{"bond": "C-H", "radicals_formed": "CO[C]1C=C(F)C1 + hydrogen atom ([H])", "enthalpy_of_homolysis_ev": 3.960}
{"bond": "C-H", "radicals_formed": "COC1[CH]C(F)=C1 + hydrogen atom ([H])", "enthalpy_of_homolysis_ev": 4.012}
{"bond": "C-H", "radicals_formed": "[CH2]OC1C=C(F)C1 + hydrogen atom ([H])", "enthalpy_of_homolysis_ev": 4.181}
{"bond": "C-H", "radicals_formed": "COC1[C]=C(F)C1 + hydrogen atom ([H])", "enthalpy_of_homolysis_ev": 5.006}
{"bond": "C-F", "radicals_formed": "COC1C=[C]C1 + fluorine atom ([F])", "enthalpy_of_homolysis_ev": 5.551}